Conformers, calculated (isolated molecules, atoms numbered as in the SMILES, hydrogens last, from a machine-learned potential, ±0.1 kcal/mol)

**CC(=O)CC[C@H](Br)P(C)C**

conformer	shape	energy above the lowest (kcal/mol)
1	C1-C2-C4-C5 170°; C2-C4-C5-C6 -63°; C4-C5-C6-Br7 -58°; C5-C6-P8-C9 74°	0.00
2	C1-C2-C4-C5 155°; C2-C4-C5-C6 -87°; C4-C5-C6-Br7 -175°; C5-C6-P8-C9 74°	0.23
3	C1-C2-C4-C5 -168°; C2-C4-C5-C6 61°; C4-C5-C6-Br7 -179°; C5-C6-P8-C9 70°	0.75
4	C1-C2-C4-C5 177°; C2-C4-C5-C6 -179°; C4-C5-C6-Br7 -64°; C5-C6-P8-C9 174°	0.80
5	C1-C2-C4-C5 -179°; C2-C4-C5-C6 178°; C4-C5-C6-Br7 -168°; C5-C6-P8-C9 177°	1.68

**CC(=O)CC[C@H](Br)c1ccc(C(F)(F)F)cc1**

conformer	shape	energy above the lowest (kcal/mol)
1	C1-C2-C4-C5 173°; C2-C4-C5-C6 -64°; C4-C5-C6-Br7 -61°; C5-C6-C8-C9 63°; C10-C11-C12-F13 -40°	0.00
2	C1-C2-C4-C5 -174°; C2-C4-C5-C6 62°; C4-C5-C6-Br7 176°; C5-C6-C8-C9 62°; C10-C11-C12-F13 150°	0.28
3	C1-C2-C4-C5 178°; C2-C4-C5-C6 180°; C4-C5-C6-Br7 -65°; C5-C6-C8-C9 -134°; C10-C11-C12-F13 -90°	1.49
4	C1-C2-C4-C5 179°; C2-C4-C5-C6 -179°; C4-C5-C6-Br7 -176°; C5-C6-C8-C9 54°; C10-C11-C12-F13 151°	1.55
5	C1-C2-C4-C5 95°; C2-C4-C5-C6 67°; C4-C5-C6-Br7 -175°; C5-C6-C8-C9 -113°; C10-C11-C12-F13 -154°	1.57

**CC(=O)CC[C@H](Br)c1ccccc1**

conformer	shape	energy above the lowest (kcal/mol)
1	C1-C2-C4-C5 170°; C2-C4-C5-C6 -64°; C4-C5-C6-Br7 -60°; C5-C6-C8-C9 61°	0.00
2	C1-C2-C4-C5 -172°; C2-C4-C5-C6 62°; C4-C5-C6-Br7 176°; C5-C6-C8-C9 -114°	0.12
3	C1-C2-C4-C5 180°; C2-C4-C5-C6 180°; C4-C5-C6-Br7 -64°; C5-C6-C8-C9 48°	1.22
4	C1-C2-C4-C5 -179°; C2-C4-C5-C6 179°; C4-C5-C6-Br7 -177°; C5-C6-C8-C9 -129°	1.30
5	C1-C2-C4-C5 93°; C2-C4-C5-C6 69°; C4-C5-C6-Br7 -174°; C5-C6-C8-C9 -115°	1.60

**CC(=O)CC[C@H](C)Br**

conformer	shape	energy above the lowest (kcal/mol)
1	C1-C2-C4-C5 -171°; C2-C4-C5-C6 66°; C4-C5-C6-C7 -177°	0.00
2	C1-C2-C4-C5 -167°; C2-C4-C5-C6 64°; C4-C5-C6-C7 -179°	0.01
3	C1-C2-C4-C5 179°; C2-C4-C5-C6 177°; C4-C5-C6-C7 -175°	1.01
4	C1-C2-C4-C5 -176°; C2-C4-C5-C6 177°; C4-C5-C6-C7 58°	1.74

**CC(=O)CCC[C@H](Br)C(C)=O**

conformer	shape	energy above the lowest (kcal/mol)
1	C1-C2-C4-C5 -173°; C2-C4-C5-C6 72°; C4-C5-C6-C7 -175°; C5-C6-C7-Br8 -177°; C6-C7-C9-C10 51°	0.00
2	C1-C2-C4-C5 -79°; C2-C4-C5-C6 -52°; C4-C5-C6-C7 -51°; C5-C6-C7-Br8 -59°; C6-C7-C9-C10 -161°	0.80
3	C1-C2-C4-C5 -172°; C2-C4-C5-C6 72°; C4-C5-C6-C7 -172°; C5-C6-C7-Br8 -64°; C6-C7-C9-C10 -162°	0.83
4	C1-C2-C4-C5 -79°; C2-C4-C5-C6 -89°; C4-C5-C6-C7 56°; C5-C6-C7-Br8 -180°; C6-C7-C9-C10 -166°	1.21
5	C1-C2-C4-C5 -169°; C2-C4-C5-C6 63°; C4-C5-C6-C7 54°; C5-C6-C7-Br8 177°; C6-C7-C9-C10 61°	1.51

**CC(=O)CCC[C@H](Br)CC#N**

conformer	shape	energy above the lowest (kcal/mol)
1	C1-C2-C4-C5 -175°; C2-C4-C5-C6 70°; C4-C5-C6-C7 -176°; C5-C6-C7-Br8 -65°; C6-C7-C9-C10 56°	0.00
2	C1-C2-C4-C5 180°; C2-C4-C5-C6 -178°; C4-C5-C6-C7 -174°; C5-C6-C7-Br8 69°; C6-C7-C9-C10 -58°	0.67